# Isomers (computed, isolated molecules, 298.15 K)

## C9H11NO2 (±2 kJ/mol)

| isomer | relative enthalpy (kJ/mol) |
| --- | --- |
| C=Cc1cccn1C(=O)COC | 194 |
| CC(=O)[C@@H]1CNCc2occc21 | 143 |
| C=Cc1cc(O)cnc1OCC | 132 |
| NCc1cccc(CO)c1C=O | 102 |
| NCc1cccc2c1OC[C@@H]2O | 98 |
| COc1ccc(C(C)=O)cc1N | 72 |
| CNc1ccccc1C(=O)OC | 31 |
| COC(=O)Cc1cccc(N)c1 | 23 |
| NC(=O)c1ccccc1CCO | 0 |

## C10H18N6O2 (±3 kJ/mol)

| isomer | relative enthalpy (kJ/mol) |
| --- | --- |
| C#Cc1c(C[C@@H](O)NN)cnn1[C@@H](CO)CNN | 232 |
| C#CON[C@@](C)(CO)[C@@](C)(CN)c1nc(N)n[nH]1 | 199 |
| CN[C@@]1(N)CCC[C@@H]1/N=N/c1nnoc1CCO | 135 |
| NN[C@@]1(Nc2cc(O)n[nH]2)CNC[C@@H]2CCO[C@@H]21 | 0 |

## C6H10O3 (±0.8 kJ/mol)

| isomer | relative enthalpy (kJ/mol) |
| --- | --- |
| COC(=O)[C@@H]1C[C@@H]1CO | 0 |
| COC(=O)[C@@H]1C[C@H]1CO | 0 |